Conformers, computed (gas phase, atoms numbered as in the SMILES, hydrogens last, ±0.004 eV)

O=C(O)NCc1cnc(O)nc1:

conformer: shape | relative energy (eV)
- 1: O1-C2-O3-H13 0°; O1-C2-N4-C5 -8°; C2-N4-C5-C6 -81°; N4-C5-C6-C7 -99°; N8-C9-O10-H18 180° | 0.000
- 2: O1-C2-O3-H13 0°; O1-C2-N4-C5 -10°; C2-N4-C5-C6 -83°; N4-C5-C6-C7 -101°; N8-C9-O10-H18 0° | 0.011
- 3: O1-C2-O3-H13 2°; O1-C2-N4-C5 171°; C2-N4-C5-C6 -84°; N4-C5-C6-C7 -96°; N8-C9-O10-H18 -180° | 0.102
- 4: O1-C2-O3-H13 1°; O1-C2-N4-C5 170°; C2-N4-C5-C6 -81°; N4-C5-C6-C7 -92°; N8-C9-O10-H18 0° | 0.106

CS[C@H]1Cc2oncc2[C@H]1C(=O)O:

- 1: C1-S2-C3-C4 170°; C9-C10-C11-O12 -140°; C10-C11-O13-H22 175° | 0.000
- 2: C1-S2-C3-C4 -55°; C9-C10-C11-O12 9°; C10-C11-O13-H22 -176° | 0.019
- 3: C1-S2-C3-C4 166°; C9-C10-C11-O12 35°; C10-C11-O13-H22 -177° | 0.026
- 4: C1-S2-C3-C4 -34°; C9-C10-C11-O12 56°; C10-C11-O13-H22 -180° | 0.086
- 5: C1-S2-C3-C4 -52°; C9-C10-C11-O12 -165°; C10-C11-O13-H22 178° | 0.091

CS[C@H]1Cc2oncc2[C@@H]1C(=O)O:

- 1: C1-S2-C3-C4 172°; C9-C10-C11-O12 -116°; C10-C11-O13-H22 -180° | 0.000
- 2: C1-S2-C3-C4 -61°; C9-C10-C11-O12 -106°; C10-C11-O13-H22 -178° | 0.009
- 3: C1-S2-C3-C4 69°; C9-C10-C11-O12 -109°; C10-C11-O13-H22 -179° | 0.026
- 4: C1-S2-C3-C4 72°; C9-C10-C11-O12 -109°; C10-C11-O13-H22 -178° | 0.035

N#Cc1ccc(C[C@H](C=O)C(F)F)cc1:

- 1: C5-C6-C7-C8 94°; C6-C7-C8-C9 76°; C7-C8-C9-O10 14°; C7-C8-C11-F12 -176° | 0.000
- 2: C5-C6-C7-C8 -82°; C6-C7-C8-C9 -72°; C7-C8-C9-O10 -21°; C7-C8-C11-F12 -64° | 0.005
- 3: C5-C6-C7-C8 78°; C6-C7-C8-C9 -172°; C7-C8-C9-O10 12°; C7-C8-C11-F12 65° | 0.006
- 4: C5-C6-C7-C8 -83°; C6-C7-C8-C9 69°; C7-C8-C9-O10 -111°; C7-C8-C11-F12 -51° | 0.039
- 5: C5-C6-C7-C8 -70°; C6-C7-C8-C9 -69°; C7-C8-C9-O10 -138°; C7-C8-C11-F12 -67° | 0.042

CN(/C=C/C=O)CCCO:

- 1: C1-N2-C3-C4 -4°; C3-C4-C5-O6 -179°; C1-N2-C7-C8 -66°; N2-C7-C8-C9 -57°; C7-C8-C9-O10 -59° | 0.000
- 2: C1-N2-C3-C4 -5°; C3-C4-C5-O6 180°; C1-N2-C7-C8 -70°; N2-C7-C8-C9 -61°; C7-C8-C9-O10 -56° | 0.043
- 3: C1-N2-C3-C4 -179°; C3-C4-C5-O6 178°; C1-N2-C7-C8 -85°; N2-C7-C8-C9 -69°; C7-C8-C9-O10 -66° | 0.054
- 4: C1-N2-C3-C4 171°; C3-C4-C5-O6 -180°; C1-N2-C7-C8 -89°; N2-C7-C8-C9 -180°; C7-C8-C9-O10 -62° | 0.069
- 5: C1-N2-C3-C4 10°; C3-C4-C5-O6 180°; C1-N2-C7-C8 -71°; N2-C7-C8-C9 -59°; C7-C8-C9-O10 73° | 0.088

CN(/C=C\C=O)CCCO:

- 1: C1-N2-C3-C4 171°; C3-C4-C5-O6 -2°; C1-N2-C7-C8 -77°; N2-C7-C8-C9 -176°; C7-C8-C9-O10 54°; hydrogen bond O10-H···O6 1.96 Å | 0.000
- 2: C1-N2-C3-C4 0°; C3-C4-C5-O6 179°; C1-N2-C7-C8 -70°; N2-C7-C8-C9 -59°; C7-C8-C9-O10 -59° | 0.090
- 3: C1-N2-C3-C4 1°; C3-C4-C5-O6 180°; C1-N2-C7-C8 74°; N2-C7-C8-C9 63°; C7-C8-C9-O10 57° | 0.134
- 4: C1-N2-C3-C4 -172°; C3-C4-C5-O6 178°; C1-N2-C7-C8 -107°; N2-C7-C8-C9 59°; C7-C8-C9-O10 57° | 0.151
- 5: C1-N2-C3-C4 -1°; C3-C4-C5-O6 -179°; C1-N2-C7-C8 -76°; N2-C7-C8-C9 175°; C7-C8-C9-O10 -64° | 0.154